Computed conformers of CN(c1cncnc1)c1cccc(C[C@@]23CNCC[C@H]2NCO3)n1 (isolated molecules, atoms numbered as in the SMILES, hydrogens last, ±0.4 kJ/mol):

| conformer | shape | relative energy (kJ/mol) |
| --- | --- | --- |
| 1 | C1-N2-C3-C4 44°; C1-N2-C9-C10 12°; C12-C13-C14-C15 78°; C13-C14-C15-C16 49°; C14 on C15 axial; O23 on C15 equatorial; N21 on C20 equatorial | 0.00 |
| 2 | C1-N2-C3-C4 110°; C1-N2-C9-C10 178°; C12-C13-C14-C15 83°; C13-C14-C15-C16 49°; C14 on C15 axial; O23 on C15 equatorial; N21 on C20 equatorial | 0.56 |
| 3 | C1-N2-C3-C4 -64°; C1-N2-C9-C10 174°; C12-C13-C14-C15 -85°; C13-C14-C15-C16 -178°; C14 on C15 axial; O23 on C15 equatorial; N21 on C20 equatorial | 1.54 |
| 4 | C1-N2-C3-C4 -106°; C1-N2-C9-C10 -179°; C12-C13-C14-C15 -84°; C13-C14-C15-C16 -178°; C14 on C15 axial; O23 on C15 equatorial; N21 on C20 equatorial | 1.64 |